## Calculated geometry of C=C/C=C(\CN)C(=O)c1ccc(C)cc1, C13H15NO (gas phase, Å, at the energy minimum)

Rotational constants (GHz): 0.914, 0.348, 0.280

30
C=C/C=C(\CN)C(=O)c1ccc(C)cc1 C13H15NO
C -1.1550 -2.5519 1.9681
C -3.2780 -0.9014 0.4432
H 2.8323 3.0822 -3.2476
O 1.3069 -2.3238 0.7312
C 2.0477 -0.3398 -1.1585
H 2.1407 4.1419 -2.0165
H 3.3451 0.6322 -2.5538
H -0.7876 -3.5174 1.6232
C -1.8438 -0.8326 0.2322
C 2.1405 2.0571 -1.4918
N -0.5073 -2.2688 3.2467
C 0.5969 1.0978 0.1105
H -0.1658 1.2368 0.8638
H 2.4034 -1.3356 -1.3830
C 1.1523 2.2056 -0.5221
H -3.7793 0.4752 -1.0766
H 0.8092 3.1977 -0.2593
H -3.6628 -1.5481 1.2198
H -5.2006 -0.2277 -0.1260
H -1.5289 -0.1554 -0.5537
C 2.5778 0.7663 -1.8022
H 3.7450 3.4498 -1.7910
C 0.5358 -1.4068 0.4906
H -0.7517 -1.3411 3.5673
C 2.7441 3.2506 -2.1753
H 0.4969 -2.2899 3.1267
C -0.8938 -1.5304 0.8912
H -2.2230 -2.6573 2.1404
C 1.0379 -0.1859 -0.2059
C -4.1350 -0.1792 -0.2916